# Bond dissociation enthalpies (calculated, isolated molecules, 298.15 K, ±2 kJ/mol)

## C=CCOC(=O)CCO

bond: radicals formed | bond dissociation enthalpy (kJ/mol)
- C-O: [CH2]C=C + [O]C(=O)CCO | 316.4
- C-H: C=C[CH]OC(=O)CCO + [H] | 349.3
- C-C: [CH2]C(=O)OCC=C + [CH2]O | 357.2
- C-H: C=CCOC(=O)C[CH]O + [H] | 396.5
- C-C: C=CCO[C]=O + [CH2]CO | 401.4
- C-H: C=CCOC(=O)[CH]CO + [H] | 402.8
- C-O: [CH2]CC(=O)OCC=C + [OH] | 403.1
- C-C: [CH]=C + [CH2]OC(=O)CCO | 416.8
- C-O: C=CC[O] + O=[C]CCO | 423.6
- O-H: C=CCOC(=O)CC[O] + [H] | 450.8
- C-H: C=[C]COC(=O)CCO + [H] | 459.1
- C-H: [CH]=CCOC(=O)CCO + [H] | 465.8

## C=CCOC(=O)CF

- C-O: [CH2]C=C + [O]C(=O)CF | 317.4
- C-H: C=C[CH]OC(=O)CF + [H] | 350.4
- C-C: C=CCO[C]=O + [CH2]F | 379.7
- C-H: C=CCOC(=O)[CH]F + [H] | 391.5
- C-O: C=CC[O] + O=[C]CF | 416.7
- C-C: [CH]=C + [CH2]OC(=O)CF | 417.9
- C-F: [CH2]C(=O)OCC=C + [F] | 436.6
- C-H: C=[C]COC(=O)CF + [H] | 459.9
- C-H: [CH]=CCOC(=O)CF + [H] | 466.0